Computed forces (±0.009 eV/Å), one bond to hydrogen stretched or pressed. Atoms in the order of the SMILES, hydrogens last

molecule,bond,relaxed length (Å),length (Å),"force on H, away from its neighbour (eV/Å)",energy above the relaxed shape (eV)
NC(=O)C[C@H](Br)[C@@H]1CO1,C4–H13,1.091,1.003,3.680,0.147
OCCC[SiH2]c1ccc(Cl)cc1,C12–H25,1.083,0.954,6.518,0.369
CC(=O)OC(O)(O)Cc1ccccc1,C11–H23,1.081,1.190,-2.797,0.169
O/C=C/C=C\C(F)F,C6–H14,1.088,1.304,-3.989,0.532
COCCC(=O)O[C@H](C)CS(C)(=O)=O,C10–H27,1.090,1.004,3.705,0.147
COC(=O)/C=C/Br,C6–H12,1.079,1.187,-2.836,0.170